Computed positions (Å) and forces (eV/Å, ±0.009), distorted molecules. Atoms in the order of the SMILES, hydrogens last

C#CCCC[C@H](Cl)C#N:

Energy above the relaxed shape: 0.32 eV

atom x y z Fx Fy Fz
C1 1.90 1.06 -1.88 -0.60 -0.49 2.68
C2 1.65 0.90 -0.68 0.78 0.89 -2.59
C3 1.33 0.79 0.75 0.57 -1.70 -0.90
C4 0.72 -0.61 1.02 0.44 0.56 -1.64
C5 -0.42 -0.96 0.07 -0.44 -1.26 2.28
C6 -1.52 0.04 0.07 -2.01 -0.30 -1.75
Cl7 -2.26 0.36 1.63 0.08 -0.03 0.46
C8 -2.63 -0.40 -0.87 1.32 0.37 1.16
N9 -3.45 -0.77 -1.59 -0.36 -0.12 -0.34
H10 2.13 1.17 -2.92 -0.03 -0.01 0.09
H11 2.25 0.90 1.33 -0.30 0.18 0.00
H12 0.61 1.53 1.00 -0.42 0.78 0.42
H13 1.46 -1.39 0.87 0.39 -0.02 0.21
H14 0.39 -0.62 2.01 -0.54 -0.25 1.58
H15 -0.87 -1.92 0.40 0.33 0.35 -0.16
H16 -0.07 -1.13 -0.91 0.41 0.08 -1.33
H17 -1.18 0.97 -0.32 0.35 0.96 -0.17

CS(=O)(=O)CCCCOS(=O)(=O)O:

Energy above the relaxed shape: 1.47 eV

atom x y z Fx Fy Fz
C1 1.56 0.13 -2.64 4.15 4.99 4.99
S2 1.60 -0.78 -1.13 0.41 0.53 1.83
O3 2.19 0.06 0.00 -1.18 -2.18 -2.97
O4 2.18 -2.08 -1.45 -0.39 1.17 0.76
C5 -0.20 -0.94 -0.81 1.27 -0.70 1.20
C6 -0.40 -1.53 0.65 1.69 0.62 -1.44
C7 -1.68 -1.11 1.24 -0.02 0.99 3.19
C8 -1.90 0.42 1.26 2.39 -1.23 2.07
O9 -0.58 1.04 1.77 -2.40 -1.94 0.09
S10 -0.07 2.34 1.12 -3.27 -1.03 -2.61
O11 -0.60 3.45 1.79 0.77 0.51 0.26
O12 -0.38 2.18 -0.29 0.66 0.75 0.72
O13 1.36 2.08 1.38 1.46 3.51 2.47
H14 1.16 1.15 -2.40 0.09 -1.22 -0.67
H15 2.63 0.21 -2.93 -0.53 0.20 0.41
H16 1.19 -0.43 -3.32 -3.39 -3.48 -4.53
H17 -0.56 0.07 -0.96 -0.12 -0.08 0.15
H18 -0.54 -1.63 -1.57 -0.16 0.00 -0.23
H19 0.45 -1.19 1.27 -0.68 -0.14 -0.38
H20 -0.34 -2.61 0.60 0.04 -0.26 -0.10
H21 -2.53 -1.54 0.80 -1.07 -0.50 -0.93
H22 -1.71 -1.51 2.30 0.03 0.65 -1.19
H23 -2.09 0.76 0.30 -0.31 1.06 -1.48
H24 -2.63 0.69 1.99 -0.54 0.34 0.21
H25 1.70 1.37 0.90 1.08 -2.56 -1.83

CC#CCCCC=O:

Energy above the relaxed shape: 0.48 eV

atom x y z Fx Fy Fz
C1 2.96 1.03 1.43 -1.33 1.31 -2.27
C2 1.54 0.67 1.25 0.67 -0.11 0.19
C3 0.39 0.33 1.13 -0.83 -0.03 0.17
C4 -1.04 -0.02 0.98 1.02 -1.61 0.11
C5 -1.56 0.37 -0.38 -1.56 -0.18 -0.76
C6 -0.85 -0.28 -1.58 1.99 -1.11 3.98
C7 -1.13 -1.75 -1.69 3.39 2.31 -3.16
O8 -1.88 -2.35 -1.05 -3.22 -2.44 2.82
H9 3.46 0.39 2.05 0.94 -1.33 1.46
H10 3.46 1.01 0.44 -0.18 0.07 0.48
H11 3.00 2.05 1.79 0.21 0.07 0.15
H12 -1.14 -1.14 1.10 0.03 1.15 -0.02
H13 -1.64 0.44 1.75 -0.03 0.12 0.18
H14 -2.66 0.11 -0.41 1.18 0.25 -0.08
H15 -1.48 1.45 -0.47 -0.01 0.28 -0.09
H16 -1.09 0.20 -2.44 -0.73 1.38 -2.87
H17 0.29 -0.17 -1.43 -1.49 -0.17 -0.33
H18 -0.53 -2.26 -2.48 -0.07 0.02 0.03

O=C(C[N+](=O)[O-])OC(=O)CC(F)(F)F:

Energy above the relaxed shape: 0.31 eV

atom x y z Fx Fy Fz
O1 -2.31 0.53 -2.22 0.31 0.10 0.25
C2 -1.31 0.60 -1.58 -0.40 -0.79 -0.13
C3 -0.36 1.75 -1.62 -0.12 2.25 0.46
N4 1.04 1.36 -1.89 -1.00 -1.26 2.82
O5 1.61 0.78 -0.97 0.29 -0.05 0.29
O6 1.49 1.55 -2.96 1.10 0.77 -2.88
O7 -0.89 -0.49 -0.80 -0.87 0.08 -1.86
C8 -0.59 -0.29 0.46 1.78 0.02 2.04
O9 -0.83 0.69 1.11 -0.63 0.45 -0.19
C10 0.22 -1.45 0.97 1.23 0.04 0.25
C11 0.46 -1.47 2.46 0.13 0.90 0.34
F12 -0.71 -1.44 3.14 0.64 -0.19 -0.23
F13 1.19 -0.40 2.86 -0.46 -0.51 -0.15
F14 1.15 -2.55 2.85 -0.50 0.23 -0.29
H15 -0.63 2.44 -2.43 -0.14 -0.41 0.35
H16 -0.38 2.30 -0.63 0.05 -0.78 -1.05
H17 1.24 -1.46 0.48 -1.12 0.12 0.30
H18 -0.29 -2.34 0.72 -0.31 -1.00 -0.34

ClCCCBr:

Energy above the relaxed shape: 0.15 eV

atom x y z Fx Fy Fz
Cl1 -2.27 -0.44 0.34 -0.60 -0.32 0.55
C2 -1.05 0.14 -0.76 1.32 1.91 0.06
C3 0.22 0.66 0.01 -1.60 -0.39 -1.42
C4 0.87 -0.42 0.76 1.75 -1.02 1.26
Br5 1.68 -1.80 -0.40 -0.21 0.29 0.15
H6 -1.47 0.99 -1.31 0.07 -0.52 0.10
H7 -0.79 -0.66 -1.43 0.10 -0.38 -0.37
H8 -0.12 1.39 0.72 -0.08 0.48 0.22
H9 0.91 1.11 -0.71 -0.13 0.00 0.09
H10 1.72 -0.05 1.37 -0.34 -0.14 -0.42
H11 0.24 -0.97 1.45 -0.27 0.09 -0.23

C=CC(=O)OCCCl:

Energy above the relaxed shape: 7.64 eV

atom x y z Fx Fy Fz
C1 -2.78 1.46 0.38 5.29 1.54 -0.85
C2 -1.37 1.46 0.11 -0.17 2.30 3.71
C3 -0.43 0.27 -0.12 -34.51 -5.58 -2.16
O4 -1.18 -0.78 -0.54 3.85 3.03 1.78
O5 0.61 0.42 -0.14 22.62 8.97 0.89
C6 1.40 -0.44 -0.64 6.08 -5.80 -6.60
C7 1.75 -1.25 0.50 -2.08 -9.24 -0.36
Cl8 2.98 -2.70 -0.03 -0.86 1.73 0.24
H9 -3.34 0.60 0.18 -0.78 -0.70 -0.09
H10 -3.13 2.46 0.69 -0.34 -0.91 -0.21
H11 -0.68 2.43 0.55 -2.23 -2.34 -1.54
H12 0.92 -1.08 -1.76 1.10 1.86 4.00
H13 2.38 -0.06 -0.98 -0.96 0.82 -0.13
H14 2.23 -0.89 1.35 0.39 1.14 1.19
H15 0.79 -2.11 0.69 2.59 3.19 0.14

CS(=O)(=O)[C@H]1COO1:

Energy above the relaxed shape: 0.61 eV

atom x y z Fx Fy Fz
C1 0.44 -1.66 -0.18 -0.13 0.13 0.22
S2 0.70 -0.14 -1.04 0.15 1.27 -0.12
O3 2.10 0.03 -1.25 0.19 -0.24 -0.10
O4 -0.22 -0.06 -2.15 -0.04 -0.20 -0.07
C5 0.21 1.23 0.07 -3.63 -8.42 4.18
C6 -1.24 0.98 0.64 0.88 0.95 -0.36
O7 -0.70 0.46 1.88 0.34 0.31 -0.92
O8 0.67 0.88 1.44 0.26 0.66 -0.56
H9 0.76 -2.44 -0.88 0.01 0.10 -0.04
H10 1.05 -1.66 0.71 0.00 -0.01 0.02
H11 -0.61 -1.78 0.05 0.00 -0.02 0.01
H12 0.50 2.06 -0.30 1.97 5.54 -2.25
H13 -1.74 1.93 0.80 -0.16 -0.08 0.11
H14 -1.89 0.27 0.14 0.16 0.01 -0.13

CC[C@H]1O[C@@H]1c1ccccc1:

Energy above the relaxed shape: 0.46 eV

atom x y z Fx Fy Fz
C1 -2.69 -0.37 2.83 -1.21 2.21 -0.31
C2 -2.08 0.65 1.82 1.41 -2.16 2.00
C3 -1.05 -0.05 1.02 1.55 -0.03 0.79
O4 -1.44 -0.95 0.00 -0.63 -0.20 0.01
C5 -0.77 0.26 -0.36 2.17 -0.97 -1.25
C6 0.59 0.08 -1.05 -1.91 -0.44 1.88
C7 1.09 1.12 -1.78 1.13 1.36 -1.41
C8 2.37 0.99 -2.37 -0.58 0.03 0.50
C9 3.09 -0.18 -2.16 0.69 0.72 -0.73
C10 2.58 -1.21 -1.41 0.59 -1.30 0.13
C11 1.34 -1.08 -0.86 -1.22 -1.43 1.35
H12 -1.97 -0.71 3.52 0.71 -0.30 0.66
H13 -3.11 -1.21 2.31 -0.23 -0.53 -0.38
H14 -3.52 0.15 3.38 0.64 -0.61 -0.30
H15 -1.64 1.48 2.37 0.09 0.17 0.00
H16 -2.76 0.99 1.14 -2.26 1.11 -1.57
H17 -0.18 -0.42 1.57 -0.14 -0.05 0.12
H18 -1.38 0.97 -0.82 -0.97 1.04 -0.72
H19 0.55 2.05 -1.96 0.03 -0.55 0.27
H20 2.80 1.81 -2.94 -0.12 -0.18 0.04
H21 4.06 -0.27 -2.60 0.34 -0.02 -0.13
H22 3.17 -2.14 -1.27 -0.53 0.83 -0.06
H23 0.91 -1.93 -0.24 0.45 1.30 -0.89